## Deprotonation enthalpies of C#Cc1cc([N+](=O)[O-])oc1CN (computed, gas phase, 298.15 K, ±0.5 kcal/mol)

ion formed: atom | deprotonation enthalpy (kcal/mol)
- [C-]#Cc1cc([N+](=O)[O-])oc1CN: C | 357.0